Tautomeric equilibria, calculated (isolated molecules, 298.15 K, machine-learned potential, ±1.7 kJ/mol)

{"tautomer_a": "NCc1ccc(N)nc1", "tautomer_b": "N=c1ccc(CN)c[nH]1", "delta_h_a_to_b_kj_per_mol": 56, "delta_g_a_to_b_kj_per_mol": 56}